# Conformers of C=C[C@@H](CCO)C[C@H](C=C)[Si](C)(C)C (computed, isolated molecules, atoms numbered as in the SMILES, hydrogens last, machine-learned potential, ±0.1 kcal/mol)

conformer: shape, ΔE (kcal/mol)
1: C1-C2-C3-C4 123°; C2-C3-C4-C5 -49°; C3-C4-C5-O6 -56°; C4-C5-O6-H23 74°; C2-C3-C7-C8 175°, 0.00
2: C1-C2-C3-C4 109°; C2-C3-C4-C5 -65°; C3-C4-C5-O6 -61°; C4-C5-O6-H23 177°; C2-C3-C7-C8 63°, 0.38
3: C1-C2-C3-C4 123°; C2-C3-C4-C5 -63°; C3-C4-C5-O6 -175°; C4-C5-O6-H23 -64°; C2-C3-C7-C8 172°, 0.75
4: C1-C2-C3-C4 116°; C2-C3-C4-C5 69°; C3-C4-C5-O6 -175°; C4-C5-O6-H23 -55°; C2-C3-C7-C8 179°, 1.19
5: C1-C2-C3-C4 -5°; C2-C3-C4-C5 -179°; C3-C4-C5-O6 57°; C4-C5-O6-H23 59°; C2-C3-C7-C8 139°, 1.73